Calculated conformers (gas phase, atoms numbered as in the SMILES, hydrogens last, ±0.4 kJ/mol):

C[C@@H]1N[C@@H](Br)C[C@@H](NC(=O)[C@]2(C#N)[C@H](C(=O)O)NC2(C)C)[C@@H]1Cl

conformer: shape, relative energy (kJ/mol)
1: C6-C7-N8-C9 -122°; C7-N8-C9-O10 2°; N8-C9-C11-C12 170°; C11-C14-C15-O16 -126°; C14-C15-O17-H35 176°; C1 on C2 equatorial; Br5 on C4 axial; N8 on C7 axial; Cl23 on C22 axial; hydrogen bond N8-H···N18 2.18 Å, 0.00
2: C6-C7-N8-C9 -89°; C7-N8-C9-O10 3°; N8-C9-C11-C12 -30°; C11-C14-C15-O16 -103°; C14-C15-O17-H35 -178°; C1 on C2 axial; Br5 on C4 equatorial; N8 on C7 equatorial; Cl23 on C22 equatorial, 24.89
3: C6-C7-N8-C9 68°; C7-N8-C9-O10 -5°; N8-C9-C11-C12 106°; C11-C14-C15-O16 68°; C14-C15-O17-H35 5°; C1 on C2 axial; Br5 on C4 equatorial; N8 on C7 equatorial; Cl23 on C22 equatorial; hydrogen bond N8-H···O16 1.86 Å; hydrogen bond O17-H···N18 1.88 Å, 25.68
4: C6-C7-N8-C9 -99°; C7-N8-C9-O10 -1°; N8-C9-C11-C12 -18°; C11-C14-C15-O16 51°; C14-C15-O17-H35 -179°; C1 on C2 axial; Br5 on C4 equatorial; N8 on C7 equatorial; Cl23 on C22 equatorial, 26.30
5: C6-C7-N8-C9 68°; C7-N8-C9-O10 -4°; N8-C9-C11-C12 -20°; C11-C14-C15-O16 -124°; C14-C15-O17-H35 -178°, 27.99

C[C@@H]1N[C@@H](Br)C[C@@H](NC(=O)[C@]2(C#N)[C@H](C(=O)O)NC2(C)C)[C@H]1Cl

1: C6-C7-N8-C9 -120°; C7-N8-C9-O10 0°; N8-C9-C11-C12 166°; C11-C14-C15-O16 -119°; C14-C15-O17-H35 -175°; C1 on C2 equatorial; Br5 on C4 axial; N8 on C7 axial; Cl23 on C22 equatorial; hydrogen bond N8-H···N18 2.24 Å, 0.00
2: C6-C7-N8-C9 -73°; C7-N8-C9-O10 -3°; N8-C9-C11-C12 -23°; C11-C14-C15-O16 -105°; C14-C15-O17-H35 -179°; C1 on C2 equatorial; Br5 on C4 axial; N8 on C7 axial; Cl23 on C22 equatorial, 0.22
3: C6-C7-N8-C9 -160°; C7-N8-C9-O10 4°; N8-C9-C11-C12 -17°; C11-C14-C15-O16 71°; C14-C15-O17-H35 13°; C1 on C2 axial; Br5 on C4 equatorial; N8 on C7 equatorial; Cl23 on C22 axial; hydrogen bond O17-H···N18 2.03 Å, 19.95
4: C6-C7-N8-C9 -81°; C7-N8-C9-O10 -9°; N8-C9-C11-C12 -11°; C11-C14-C15-O16 49°; C14-C15-O17-H35 -179°; C1 on C2 axial; Br5 on C4 equatorial; N8 on C7 equatorial; Cl23 on C22 axial, 22.70
5: C6-C7-N8-C9 -164°; C7-N8-C9-O10 7°; N8-C9-C11-C12 106°; C11-C14-C15-O16 74°; C14-C15-O17-H35 -178°; hydrogen bond N8-H···O16 1.97 Å, 39.17

C[C@@H]1N[C@@H](Br)C[C@H](NC(=O)[C@@]2(C#N)[C@@H](C(=O)O)NC2(C)C)[C@@H]1Cl

1: C6-C7-N8-C9 163°; C7-N8-C9-O10 2°; N8-C9-C11-C12 -165°; C11-C14-C15-O16 125°; C14-C15-O17-H35 174°; C1 on C2 equatorial; Br5 on C4 axial; N8 on C7 equatorial; Cl23 on C22 axial; hydrogen bond N8-H···N18 2.24 Å, 0.00
2: C6-C7-N8-C9 76°; C7-N8-C9-O10 3°; N8-C9-C11-C12 -166°; C11-C14-C15-O16 126°; C14-C15-O17-H35 -178°; C1 on C2 equatorial; Br5 on C4 axial; N8 on C7 equatorial; Cl23 on C22 axial; hydrogen bond N8-H···N18 2.19 Å, 6.67
3: C6-C7-N8-C9 163°; C7-N8-C9-O10 -3°; N8-C9-C11-C12 -101°; C11-C14-C15-O16 -74°; C14-C15-O17-H35 176°; C1 on C2 equatorial; Br5 on C4 axial; N8 on C7 equatorial; Cl23 on C22 axial; hydrogen bond N8-H···O16 2.00 Å, 12.56
4: C6-C7-N8-C9 160°; C7-N8-C9-O10 -3°; N8-C9-C11-C12 21°; C11-C14-C15-O16 -52°; C14-C15-O17-H35 178°; C1 on C2 equatorial; Br5 on C4 axial; N8 on C7 equatorial; Cl23 on C22 axial, 23.86
5: C6-C7-N8-C9 147°; C7-N8-C9-O10 0°; N8-C9-C11-C12 -171°; C11-C14-C15-O16 -48°; C14-C15-O17-H35 -177°; C1 on C2 equatorial; Br5 on C4 axial; N8 on C7 equatorial; Cl23 on C22 axial; hydrogen bond N8-H···N18 2.18 Å, 27.02

C[C@@H]1N[C@@H](C(=O)[C@@H](O)c2ccnnc2)CC[C@H](NN)O1

1: N3-C4-C5-O6 168°; C4-C5-C7-O8 174°; C5-C7-O8-H28 5°; C5-C7-C9-C10 -56°; C16-C17-N18-N19 179°; hydrogen bond O8-H···O6 1.95 Å, 0.00
2: N3-C4-C5-O6 -177°; C4-C5-C7-O8 -51°; C5-C7-O8-H28 52°; C5-C7-C9-C10 44°; C16-C17-N18-N19 -62°; hydrogen bond O8-H···N3 1.90 Å, 12.41
3: N3-C4-C5-O6 96°; C4-C5-C7-O8 169°; C5-C7-O8-H28 3°; C5-C7-C9-C10 106°; C16-C17-N18-N19 78°; hydrogen bond O8-H···O6 1.98 Å, 22.15
4: N3-C4-C5-O6 97°; C4-C5-C7-O8 172°; C5-C7-O8-H28 2°; C5-C7-C9-C10 112°; C16-C17-N18-N19 78°; hydrogen bond O8-H···O6 1.98 Å, 22.21
5: N3-C4-C5-O6 6°; C4-C5-C7-O8 160°; C5-C7-O8-H28 13°; C5-C7-C9-C10 122°; C16-C17-N18-N19 -70°; hydrogen bond O8-H···O6 1.98 Å, 26.56

C[C@@H]1N[C@@H](C(F)(F)F)C[C@@](N)(/C=N/c2csnn2)[C@@H]1[N+](=O)[O-]

1: N3-C4-C5-F6 -57°; C9-C10-N11-H31 59°; C9-C10-C12-N13 109°; C12-N13-C14-C15 -171°; C10-C19-N20-O21 162°; C1 on C2 axial; C5 on C4 equatorial; N11 on C10 axial; C12 on C10 equatorial; N20 on C19 equatorial; hydrogen bond N11-H···O22 2.13 Å, 0.00
2: N3-C4-C5-F6 64°; C9-C10-N11-H31 179°; C9-C10-C12-N13 -97°; C12-N13-C14-C15 171°; C10-C19-N20-O21 177°; C1 on C2 axial; C5 on C4 equatorial; N11 on C10 axial; C12 on C10 equatorial; N20 on C19 equatorial; hydrogen bond N11-H···O22 2.20 Å, 4.18
3: N3-C4-C5-F6 -175°; C9-C10-N11-H31 179°; C9-C10-C12-N13 12°; C12-N13-C14-C15 -169°; C10-C19-N20-O21 -17°; C1 on C2 axial; C5 on C4 equatorial; N11 on C10 axial; C12 on C10 equatorial; N20 on C19 equatorial; hydrogen bond N11-H···O21 2.16 Å, 8.42

C[C@@H]1N[C@@H](C(F)(F)F)C[C@@](N)(/C=N\c2csnn2)[C@@H]1[N+](=O)[O-]

1: N3-C4-C5-F6 -56°; C9-C10-N11-H31 -178°; C9-C10-C12-N13 -47°; C12-N13-C14-C15 138°; C10-C19-N20-O21 -14°; C1 on C2 axial; C5 on C4 equatorial; N11 on C10 axial; C12 on C10 equatorial; N20 on C19 equatorial; hydrogen bond N11-H···O21 2.14 Å; hydrogen bond N11-H···N18 2.14 Å, 0.00
2: N3-C4-C5-F6 178°; C9-C10-N11-H31 171°; C9-C10-C12-N13 -93°; C12-N13-C14-C15 -139°; C10-C19-N20-O21 174°; C1 on C2 axial; C5 on C4 equatorial; N11 on C10 axial; C12 on C10 equatorial; N20 on C19 equatorial; hydrogen bond N11-H···O22 2.21 Å; hydrogen bond N11-H···N18 2.18 Å, 0.26
3: N3-C4-C5-F6 59°; C9-C10-N11-H31 178°; C9-C10-C12-N13 40°; C12-N13-C14-C15 -136°; C10-C19-N20-O21 178°; C1 on C2 axial; C5 on C4 equatorial; N11 on C10 axial; C12 on C10 equatorial; N20 on C19 equatorial; hydrogen bond N11-H···O22 2.17 Å, 1.01
4: N3-C4-C5-F6 176°; C9-C10-N11-H31 170°; C9-C10-C12-N13 166°; C12-N13-C14-C15 -135°; C10-C19-N20-O21 115°; C1 on C2 equatorial; C5 on C4 axial; N11 on C10 equatorial; C12 on C10 axial; N20 on C19 axial; hydrogen bond N11-H···N18 2.19 Å, 3.47
5: N3-C4-C5-F6 -58°; C9-C10-N11-H31 168°; C9-C10-C12-N13 83°; C12-N13-C14-C15 134°; C10-C19-N20-O21 82°, 11.05